Geometry and vibrations (computed, gas phase, Å, at the energy minimum)

**FCC=C=Cc1ccccc1, C10H9F**

20
C10H9F
H -3.0158 -0.5617 -1.8091
C 0.9396 -0.1187 -0.0302
H 0.6510 2.7623 1.7389
H 4.1378 1.0248 -0.0385
C 2.3086 -0.0632 -0.2936
H 0.6898 -1.9865 -1.1383
C 0.1588 -1.2587 -0.5345
H 3.0803 2.8427 1.2684
H -4.0893 -1.9088 -1.3531
C 2.4852 2.0169 0.9058
C -2.3909 -1.6427 -0.0701
C 3.0783 0.9970 0.1727
C -3.4529 -1.1085 -0.9767
C 0.3501 0.9123 0.7079
C 1.1179 1.9701 1.1709
H -0.7120 0.8795 0.9124
F -4.2754 -0.2374 -0.2702
H -2.7163 -2.2032 0.7990
H 2.7716 -0.8574 -0.8648
C -1.1164 -1.4588 -0.2968

Frequencies (harmonic, cm-1): 35, 40, 94, 139, 164, 274, 316, 376, 409, 456, 520, 548, 626, 641, 703, 738, 795, 828, 857, 896, 933, 960, 989, 1006, 1017, 1040, 1049, 1086, 1104, 1141, 1173, 1199, 1220, 1262, 1295, 1331, 1358, 1400, 1454, 1497, 1516, 1535, 1631, 1650, 2014, 3063, 3125, 3149, 3155, 3174, 3179, 3189, 3198, 3209
Zero-point energy: 99.7 kcal/mol
Entropy at 298.15 K (vibrations below 60 cm^-1 counted as 60): 416.2 J/(mol K)
Rotational constants (GHz): 2.781, 0.480, 0.421

**FCC=C=Cc1cccs1, C8H7FS**

17
C8H7FS
F 1.9797 0.2448 4.1442
C -0.1312 -0.3748 -3.1488
C -1.3339 0.2675 -3.0881
C 2.0052 0.1028 2.7617
H -1.9082 0.5389 -3.9599
C -0.0659 -0.2595 1.4856
H -1.8255 0.7091 0.9962
C -0.8302 0.0883 -0.8235
C -1.7353 0.5344 -1.7522
C -0.9420 0.2032 0.6236
H 2.9437 -0.3908 2.5102
H 0.7565 -1.7220 2.7092
H -2.6536 1.0327 -1.4800
S 0.5196 -0.6599 -1.5893
H 0.4072 -0.6960 -4.0239
C 0.8341 -0.7140 2.3176
H 1.9796 1.0952 2.3175

Frequencies (harmonic, cm-1): 41, 52, 66, 121, 175, 274, 309, 425, 447, 512, 537, 580, 660, 676, 708, 757, 766, 840, 872, 892, 915, 957, 1043, 1063, 1082, 1101, 1138, 1222, 1242, 1265, 1306, 1367, 1407, 1450, 1489, 1515, 1577, 2015, 3062, 3126, 3155, 3156, 3211, 3227, 3256
Zero-point energy: 78.7 kcal/mol
Entropy at 298.15 K (vibrations below 60 cm^-1 counted as 60): 415.0 J/(mol K)
Rotational constants (GHz): 3.639, 0.468, 0.429

**N#CC=C=CBr, C4H2BrN**

8
C4H2BrN
H -0.7829 2.0919 -0.9761
H 0.0577 -0.4970 1.9256
C -0.3567 -1.9172 0.3610
N -0.5751 -2.9911 -0.0126
C -0.0863 -0.6030 0.8585
C 0.0625 1.4738 -0.7184
C -0.0145 0.4382 0.0606
Br 1.6952 2.0043 -1.4984

Frequencies (harmonic, cm-1): 71, 148, 193, 337, 418, 466, 604, 695, 733, 855, 948, 1122, 1224, 1385, 2017, 2282, 3178, 3219
Zero-point energy: 28.4 kcal/mol
Entropy at 298.15 K (vibrations below 60 cm^-1 counted as 60): 345.6 J/(mol K)
Rotational constants (GHz): 9.266, 0.788, 0.753

**N#CC=C=CC1CC1, C7H7N**

15
C7H7N
H -2.3969 -0.9157 1.7821
N 2.3254 2.3092 -3.2237
H -0.3861 -2.5597 0.0820
C 1.5652 2.1621 -0.7521
H -0.7059 -1.3820 2.2710
C 0.5917 -0.0345 0.2924
C -1.3921 -1.1525 1.4697
C -0.8391 -0.3981 0.2864
H 1.6646 3.0656 -0.1653
H -2.0752 -2.1020 -0.4205
C 1.0812 1.0579 -0.2282
H 1.2808 -0.7333 0.7577
C -1.2015 -1.8567 0.1620
C 1.9833 2.2273 -2.1203
H -1.4954 0.3124 -0.1932

Frequencies (harmonic, cm-1): 53, 82, 143, 177, 323, 334, 360, 475, 528, 620, 758, 774, 834, 870, 887, 923, 934, 976, 1057, 1081, 1117, 1131, 1202, 1204, 1220, 1278, 1358, 1471, 1476, 1517, 2020, 2280, 3136, 3149, 3154, 3174, 3191, 3237, 3250
Zero-point energy: 74.0 kcal/mol
Entropy at 298.15 K (vibrations below 60 cm^-1 counted as 60): 373.1 J/(mol K)
Rotational constants (GHz): 7.413, 0.790, 0.745

**N#CC=C=CC=O, C5H3NO**

10
C5H3NO
C -0.4575 -0.2491 0.0380
H 1.3544 1.4193 0.9380
C 0.4651 1.9342 0.5422
H -0.6012 -2.1061 0.9699
O 0.3679 3.1366 0.5465
C 0.3577 -2.2730 -0.9544
C -0.2719 -1.5463 0.1046
C -0.5992 1.0512 0.0087
N 0.8691 -2.8866 -1.7925
H -1.4844 1.5198 -0.4010

Frequencies (harmonic, cm-1): 70, 128, 162, 210, 364, 450, 458, 510, 648, 747, 889, 950, 1008, 1083, 1119, 1254, 1378, 1438, 1755, 2005, 2285, 2971, 3182, 3186
Zero-point energy: 40.4 kcal/mol
Entropy at 298.15 K (vibrations below 60 cm^-1 counted as 60): 349.2 J/(mol K)
Rotational constants (GHz): 11.047, 1.035, 0.987

**N#CC=C=Cc1ccc(F)cc1, C10H6FN**

18
C10H6FN
C 0.2333 0.6594 1.3672
N -4.0665 1.9746 2.2239
C 1.1336 -1.8342 -1.9328
C -0.7082 1.5668 1.4165
H -1.4420 3.5069 1.1616
C 1.5790 -1.1093 0.2898
H -0.4824 -0.8942 -2.9689
H -1.0338 0.5835 -1.0460
C -1.6465 2.4849 1.4541
H 2.6983 -2.6519 -0.7317
H 2.1582 -1.1769 1.2008
C 0.5297 -0.1942 0.2081
F 1.4227 -2.6282 -2.9736
C 0.0834 -0.9377 -2.0505
H 0.8450 0.5208 2.2523
C 1.8902 -1.9382 -0.7817
C -0.2144 -0.1188 -0.9731
C -2.9800 2.1866 1.8840

Frequencies (harmonic, cm-1): 32, 48, 108, 121, 206, 283, 337, 353, 384, 420, 421, 473, 534, 562, 629, 653, 716, 768, 781, 829, 854, 859, 893, 946, 960, 979, 1034, 1108, 1120, 1179, 1215, 1272, 1288, 1320, 1332, 1418, 1467, 1554, 1641, 1657, 2008, 2280, 3151, 3169, 3187, 3188, 3218, 3220
Zero-point energy: 80.3 kcal/mol
Entropy at 298.15 K (vibrations below 60 cm^-1 counted as 60): 423.2 J/(mol K)
Rotational constants (GHz): 2.702, 0.379, 0.347